# Conformers of CC(C)c1nc(/C=N/c2c(F)cccc2C=O)c[nH]1, computed (isolated molecules, atoms numbered as in the SMILES, hydrogens last, ±0.004 eV)

| conformer | shape | relative energy (eV) |
| --- | --- | --- |
| 1 | C1-C2-C4-N5 60°; N5-C6-C7-N8 -176°; C7-N8-C9-C10 52°; C14-C15-C16-O17 -3° | 0.000 |
| 2 | C1-C2-C4-N5 -114°; N5-C6-C7-N8 -179°; C7-N8-C9-C10 51°; C14-C15-C16-O17 -3° | 0.004 |
| 3 | C1-C2-C4-N5 -118°; N5-C6-C7-N8 -176°; C7-N8-C9-C10 52°; C14-C15-C16-O17 -4° | 0.011 |
| 4 | C1-C2-C4-N5 85°; N5-C6-C7-N8 -179°; C7-N8-C9-C10 -117°; C14-C15-C16-O17 11° | 0.057 |
| 5 | C1-C2-C4-N5 58°; N5-C6-C7-N8 -1°; C7-N8-C9-C10 49°; C14-C15-C16-O17 -5° | 0.095 |